## Computed effects of one substituent (isolated molecules, 298.15 K, from a machine-learned potential, ±0.02 eV)

### Bond dissociation enthalpy

substituent  molecule                  product                            bond dissociation enthalpy (eV)
2-thienyl    C=CCC(C=C)OC(=O)Cc1cccs1  C=CCC(C=C)OC(=O)[CH]c1cccs1 + [H]  3.520
methylthio   C=CCC(C=C)OC(=O)CSC       C=CCC(C=C)OC(=O)[CH]SC + [H]       3.743
methoxy      C=CCC(C=C)OC(=O)COC       C=CCC(C=C)OC(=O)[CH]OC + [H]       3.837
acetyl       C=CCC(C=C)OC(=O)CC(C)=O   C=CCC(C=C)OC(=O)[CH]C(C)=O + [H]   4.001
H            C=CCC(C=C)OC(C)=O         [CH2]C(=O)OC(C=C)CC=C + [H]        4.285

### Proton affinity

substituent      molecule                      product                            proton affinity (eV)
nitro            CC(C)C(O)C(=O)OC[N+](=O)[O-]  CC(C)C([OH2+])C(=O)OC[N+](=O)[O-]  8.099
cyano            CC(C)C(O)C(=O)OCC#N           CC(C)C([OH2+])C(=O)OCC#N           8.145
trifluoromethyl  CC(C)C(O)C(=O)OCC(F)(F)F      CC(C)C([OH2+])C(=O)OCC(F)(F)F      8.254
chloro           CC(C)C(O)C(=O)OCCl            CC(C)C([OH2+])C(=O)OCCl            8.340
benzyl           CC(C)C(O)C(=O)OCCc1ccccc1     CC(C)C([OH2+])C(=O)OCCc1ccccc1     8.604

substituent  molecule                                product                              proton affinity (eV)
nitro        O=[N+]([O-])c1ccnc(-c2ccccc2)c1         O=[N+]([O-])c1cc[nH+]c(-c2ccccc2)c1  9.406
carboxy      O=C(O)c1ccnc(-c2ccccc2)c1               O=C(O)c1cc[nH+]c(-c2ccccc2)c1        9.741
H            2-phenylpyridine (c1ccc(-c2ccccn2)cc1)  c1ccc(-c2cccc[nH+]2)cc1              9.912
acetamido    CC(=O)Nc1ccnc(-c2ccccc2)c1              CC(=O)Nc1cc[nH+]c(-c2ccccc2)c1       10.205
amino        Nc1ccnc(-c2ccccc2)c1                    Nc1cc[nH+]c(-c2ccccc2)c1             10.374